Electron affinities of radicals, calculated (gas phase, 298.15 K, machine-learned potential, ±0.6 kcal/mol):

radical: anion | electron affinity (kcal/mol)
[CH2]C(=O)C(O)CC1CCCCNC1: [CH2-]C(=O)C(O)CC1CCCCNC1 | 55.0
CC(=O)[C](O)CC1CCCCNC1: CC(=O)[C-](O)CC1CCCCNC1 | 29.8
CC(=O)C([O])CC1CCCCNC1: CC(=O)C([O-])CC1CCCCNC1 | 57.9
CC(=O)C(O)CC1CCCC[N]C1: CC(=O)C(O)CC1CCCC[N-]C1 | 26.4